Computed effects of one substituent (gas phase, 298.15 K, from a machine-learned potential, ±0.5 kcal/mol)

**Bond dissociation enthalpy**

| substituent | molecule | product | bond dissociation enthalpy (kcal/mol) |
| --- | --- | --- | --- |
| H | CCSC | [CH2]C + C[S] | 72.2 |
| isopropyl | CCSCC(C)C | [CH2]C + CC(C)C[S] | 72.5 |
| ethyl | CCCSCC | CCC[S] + [CH2]C | 72.5 |
| mercapto | CCSCS | [CH2]C + [S]CS | 74.0 |
| trifluoromethyl | CCSCC(F)(F)F | [CH2]C + FC(F)(F)C[S] | 74.1 |
| phenyl | CCSCc1ccccc1 | [CH2]C + [S]Cc1ccccc1 | 74.9 |
| ethynyl | C#CCSCC | C#CC[S] + [CH2]C | 75.0 |
| chloro | CCSCCl | [CH2]C + [S]CCl | 75.0 |

**Deprotonation enthalpy**

| substituent | molecule | product | deprotonation enthalpy (kcal/mol) |
| --- | --- | --- | --- |
| nitro | CC(=O)OC[N+](=O)[O-] | CC(=O)O[CH-][N+](=O)[O-] | 350.1 |
| formyl | CC(=O)OCC=O | CC(=O)O[CH-]C=O | 354.0 |
| acetyl | CC(=O)COC(C)=O | CC(=O)[CH-]OC(C)=O | 357.6 |
| methylsulfonyl | CC(=O)OCS(C)(=O)=O | CC(=O)O[CH-]S(C)(=O)=O | 363.0 |
| carboxy | CC(=O)OCC(=O)O | CC(=O)O[CH-]C(=O)O | 363.1 |
| cyano | CC(=O)OCC#N | CC(=O)O[CH-]C#N | 363.9 |
| methoxycarbonyl | COC(=O)COC(C)=O | COC(=O)[CH-]OC(C)=O | 366.8 |
| methylsulfinyl | CC(=O)OCS(C)=O | CC(=O)O[CH-]S(C)=O | 367.8 |

**Hydrolysis of the C(=O)-O bond with O**

| substituent | molecule | product | reaction enthalpy (kcal/mol) |
| --- | --- | --- | --- |
| dihydroxyboryl | CC(CCCl)OC(=O)CB(O)O | CC(O)CCCl + O=C(O)CB(O)O | 3.3 |
| H | CC(=O)OC(C)CCCl | CC(=O)O + CC(O)CCCl | 3.6 |
| formyl | CC(CCCl)OC(=O)CC=O | CC(O)CCCl + O=CCC(=O)O | 4.2 |
| trifluoromethyl | CC(CCCl)OC(=O)CC(F)(F)F | CC(O)CCCl + O=C(O)CC(F)(F)F | 4.5 |
| nitro | CC(CCCl)OC(=O)C[N+](=O)[O-] | CC(O)CCCl + O=C(O)C[N+](=O)[O-] | 4.6 |
| methoxymethyl | COCCC(=O)OC(C)CCCl | CC(O)CCCl + COCCC(=O)O | 4.9 |